Computed forces (±0.00018 hartree/bohr), one bond to hydrogen stretched or pressed. Atoms in the order of the SMILES, hydrogens last

| molecule | bond | relaxed length (bohr) | length (bohr) | force on H, away from its neighbour (hartree/bohr) | energy above the relaxed shape (hartree) |
| --- | --- | --- | --- | --- | --- |
| C=CC=C=CS(C)(=O)=O | C3–H13 | 2.051 | 1.803 | 0.1284 | 0.0139 |
| C#CCOC(=N)CC1CCC1 | C9–H19 | 2.059 | 1.894 | 0.0718 | 0.0054 |
| N/N=C\C=C\c1ccc(C(F)(F)F)cc1 | N1–H16 | 1.903 | 2.283 | -0.0952 | 0.0225 |
| CC(=O)O/C=C/[C@H]1C[C@H]1CN | C8–H19 | 2.039 | 1.795 | 0.1299 | 0.0139 |
| Nc1ccc([C@H]2C[C@@H]3CCC[C@H]2C3)cc1 | C7–H21 | 2.059 | 1.896 | 0.0710 | 0.0053 |
| C#C[C@H](C=C)OC(=O)CC(F)F | C3–H14 | 2.061 | 2.679 | -0.0850 | 0.0358 |
| C[S@](=O)[C@@H]1CC[C@@H](C2CC2)C1 | C6–H19 | 2.058 | 1.892 | 0.0726 | 0.0055 |